Geometry and vibrations (computed, isolated molecules, Å, at the energy minimum)

CC[C@@]12C[C@H](CN)O[C@@H]1CCC[C@@H]2C(=O)O, C12H21NO3

Vibrational wavenumbers, cm⁻¹: 36, 67, 73, 101, 123, 147, 154, 169, 203, 237, 263, 276, 302, 316, 332, 353, 364, 399, 448, 468, 492, 499, 556, 581, 645, 668, 690, 762, 776, 793, 822, 856, 860, 873, 913, 919, 938, 965, 992, 1011, 1023, 1039, 1048, 1071, 1081, 1090, 1115, 1126, 1132, 1153, 1165, 1189, 1193, 1198, 1207, 1231, 1258, 1285, 1292, 1299, 1320, 1326, 1344, 1356, 1367, 1372, 1374, 1383, 1383, 1396, 1398, 1419, 1429, 1445, 1488, 1493, 1497, 1499, 1505, 1507, 1513, 1523, 1655, 1807, 2981, 3020, 3038, 3042, 3044, 3045, 3047, 3054, 3062, 3064, 3071, 3084, 3085, 3093, 3098, 3113, 3115, 3127, 3506, 3594, 3758
Zero-point energy: 864.2 kJ/mol
Entropy at 298.15 K (vibrations below 60 cm^-1 counted as 60): 520.1 J/(mol K)
Rotational constants (GHz): 0.783, 0.380, 0.366

37
C12H21NO3
C 0.693 1.815 2.442
C 1.059 1.447 1.009
C 0.068 0.529 0.264
C 0.615 0.271 -1.147
C 1.701 -0.778 -0.909
C 1.795 -1.828 -1.993
N 2.868 -2.761 -1.673
O 1.392 -1.403 0.352
C 0.151 -0.897 0.840
C -0.996 -1.812 0.427
C -2.350 -1.164 0.670
C -2.446 0.121 -0.138
C -1.366 1.106 0.308
C -1.439 2.360 -0.527
O -1.610 2.395 -1.718
O -1.279 3.484 0.208
H 0.461 0.936 3.043
H 1.531 2.320 2.919
H -0.159 2.491 2.482
H 2.028 0.947 1.007
H 1.182 2.364 0.429
H -0.161 -0.117 -1.807
H 1.015 1.174 -1.606
H 2.685 -0.318 -0.798
H 2.032 -1.329 -2.936
H 0.812 -2.301 -2.106
H 2.912 -3.504 -2.357
H 2.670 -3.189 -0.777
H 0.222 -0.880 1.929
H -0.898 -2.042 -0.635
H -0.895 -2.755 0.966
H -3.152 -1.847 0.390
H -2.478 -0.942 1.734
H -3.423 0.590 -0.011
H -2.336 -0.093 -1.202
H -1.576 1.388 1.340
H -1.327 4.220 -0.416

CC[C@@]12C[C@H](F)C[C@@]1(NC)OCC[C@@H]2C=O, C12H20FNO2

Vibrational wavenumbers, cm⁻¹: 71, 97, 108, 129, 135, 154, 176, 206, 222, 254, 263, 279, 318, 332, 347, 366, 382, 409, 427, 466, 495, 530, 540, 571, 614, 664, 678, 754, 796, 809, 835, 855, 864, 875, 905, 943, 970, 985, 1001, 1005, 1026, 1051, 1063, 1081, 1092, 1106, 1113, 1143, 1145, 1160, 1174, 1194, 1207, 1226, 1236, 1256, 1266, 1281, 1291, 1321, 1331, 1337, 1350, 1364, 1375, 1383, 1388, 1420, 1423, 1426, 1456, 1479, 1487, 1496, 1506, 1508, 1509, 1513, 1520, 1523, 1539, 1756, 2938, 3012, 3038, 3041, 3048, 3052, 3054, 3077, 3087, 3090, 3097, 3098, 3101, 3114, 3116, 3118, 3132, 3139, 3142, 3542
Zero-point energy: 827.7 kJ/mol
Entropy at 298.15 K (vibrations below 60 cm^-1 counted as 60): 501.8 J/(mol K)
Rotational constants (GHz): 0.638, 0.551, 0.492

36
C12H20FNO2
C 2.192 -1.257 1.942
C 1.571 -1.134 0.556
C 0.566 0.036 0.409
C 1.380 1.314 0.162
C 1.685 1.283 -1.354
F 1.268 2.492 -1.924
C 0.873 0.135 -1.966
C -0.212 -0.094 -0.921
N -1.248 0.939 -0.958
C -2.074 0.929 -2.161
O -0.831 -1.350 -1.039
C -1.802 -1.552 -0.006
C -1.254 -1.326 1.402
C -0.466 -0.015 1.549
C -1.387 1.186 1.624
O -1.002 2.303 1.887
H 1.478 -1.615 2.682
H 3.019 -1.965 1.920
H 2.584 -0.302 2.295
H 2.379 -0.981 -0.160
H 1.096 -2.073 0.276
H 2.291 1.341 0.758
H 0.824 2.220 0.393
H 2.748 1.204 -1.573
H 0.486 0.415 -2.942
H 1.482 -0.759 -2.087
H -0.824 1.852 -0.858
H -1.512 1.088 -3.086
H -2.816 1.719 -2.073
H -2.591 -0.024 -2.241
H -2.658 -0.897 -0.181
H -2.128 -2.583 -0.123
H -0.612 -2.161 1.681
H -2.098 -1.333 2.096
H 0.057 -0.013 2.509
H -2.465 0.978 1.513

CC[C@@]12C[C@@H](NC)[C@@H](OCc3nc4ccccc4s3)[C@@H]1CCCN2, C19H27N3OS

Vibrational wavenumbers, cm⁻¹: 13, 17, 33, 54, 64, 82, 94, 126, 133, 167, 172, 188, 193, 198, 219, 233, 247, 278, 299, 307, 322, 334, 365, 383, 407, 434, 445, 459, 494, 511, 512, 535, 540, 590, 603, 611, 643, 675, 701, 716, 724, 743, 754, 772, 786, 789, 807, 850, 858, 870, 880, 895, 917, 952, 959, 961, 976, 994, 1006, 1022, 1028, 1034, 1042, 1060, 1066, 1078, 1090, 1101, 1117, 1130, 1144, 1145, 1157, 1161, 1170, 1177, 1181, 1200, 1215, 1217, 1226, 1234, 1253, 1266, 1273, 1287, 1306, 1309, 1314, 1316, 1343, 1346, 1353, 1360, 1369, 1375, 1381, 1390, 1399, 1401, 1414, 1431, 1462, 1469, 1474, 1478, 1487, 1490, 1492, 1492, 1499, 1503, 1508, 1510, 1515, 1520, 1524, 1578, 1605, 1645, 2947, 2950, 2964, 2993, 3024, 3029, 3032, 3034, 3040, 3044, 3054, 3060, 3070, 3073, 3074, 3079, 3089, 3103, 3106, 3114, 3124, 3186, 3197, 3206, 3214, 3525, 3527
Zero-point energy: 1159.6 kJ/mol
Entropy at 298.15 K (vibrations below 60 cm^-1 counted as 60): 647.6 J/(mol K)
Rotational constants (GHz): 0.521, 0.100, 0.089

51
C19H27N3OS
C -1.992 1.709 4.727
C -0.855 1.491 3.737
C -1.241 0.618 2.536
C -2.265 1.321 1.608
C -1.742 1.171 0.167
N -1.082 2.398 -0.260
C -2.020 3.394 -0.748
C -0.698 0.055 0.294
O 0.262 0.027 -0.749
C -0.259 -0.460 -1.963
C 0.887 -0.828 -2.848
N 0.809 -0.883 -4.135
C 2.009 -1.330 -4.666
C 2.269 -1.506 -6.027
C 3.518 -1.960 -6.412
C 4.510 -2.237 -5.460
C 4.271 -2.063 -4.107
C 3.009 -1.610 -3.719
S 2.408 -1.289 -2.129
C -0.029 0.350 1.626
C 0.929 -0.721 2.134
C 0.206 -1.972 2.620
C -0.900 -1.586 3.587
N -1.820 -0.686 2.901
H -2.271 0.780 5.224
H -1.701 2.416 5.502
H -2.879 2.106 4.232
H -0.002 1.051 4.258
H -0.514 2.451 3.344
H -3.248 0.864 1.730
H -2.352 2.380 1.847
H -2.550 0.891 -0.525
H -0.403 2.174 -0.976
H -2.665 3.024 -1.556
H -2.667 3.721 0.065
H -1.474 4.263 -1.108
H -1.213 -0.909 0.336
H -0.881 0.280 -2.477
H -0.874 -1.350 -1.781
H 1.496 -1.289 -6.750
H 3.735 -2.105 -7.460
H 5.477 -2.594 -5.786
H 5.037 -2.276 -3.376
H 0.512 1.290 1.501
H 1.643 -0.964 1.345
H 1.509 -0.307 2.963
H 0.912 -2.649 3.103
H -0.240 -2.508 1.780
H -1.462 -2.466 3.899
H -0.457 -1.143 4.492
H -2.650 -0.535 3.458

CC[C@@]12C[C@H](O)CS[C@@H]1CC[C@H](O[C@@H]1CCNCN1)[C@@H](F)C2, C16H29FN2O2S

Vibrational wavenumbers, cm⁻¹: 24, 32, 47, 57, 98, 106, 116, 125, 134, 158, 173, 193, 219, 236, 263, 272, 282, 288, 303, 329, 337, 339, 367, 385, 393, 408, 425, 455, 463, 475, 494, 500, 502, 562, 568, 593, 676, 708, 730, 752, 763, 789, 793, 806, 831, 848, 855, 879, 897, 909, 914, 921, 942, 971, 987, 994, 1007, 1013, 1033, 1047, 1049, 1054, 1072, 1081, 1096, 1104, 1110, 1123, 1125, 1133, 1156, 1158, 1171, 1193, 1195, 1210, 1224, 1229, 1245, 1253, 1261, 1274, 1280, 1299, 1309, 1323, 1340, 1344, 1352, 1354, 1359, 1363, 1377, 1382, 1387, 1392, 1394, 1400, 1402, 1407, 1411, 1418, 1420, 1443, 1445, 1471, 1473, 1481, 1484, 1487, 1491, 1497, 1498, 1500, 1504, 1504, 1514, 1517, 2995, 3024, 3027, 3030, 3031, 3036, 3039, 3040, 3044, 3045, 3053, 3053, 3064, 3070, 3074, 3076, 3077, 3086, 3089, 3090, 3091, 3104, 3104, 3110, 3115, 3126, 3495, 3532, 3833
Zero-point energy: 1189.5 kJ/mol
Entropy at 298.15 K (vibrations below 60 cm^-1 counted as 60): 629.9 J/(mol K)
Rotational constants (GHz): 0.631, 0.128, 0.119

51
C16H29FN2O2S
C -3.156 0.846 -1.613
C -1.945 1.059 -0.711
C -1.947 0.270 0.613
C -3.214 0.638 1.436
C -4.337 -0.380 1.405
O -5.473 0.252 1.987
C -3.965 -1.620 2.211
S -2.282 -2.214 1.848
C -1.951 -1.250 0.335
C -0.718 -1.849 -0.343
C 0.639 -1.612 0.319
C 1.187 -0.223 0.019
O 2.602 -0.174 0.182
C 3.348 -0.607 -0.936
C 4.808 -0.557 -0.501
C 5.280 0.890 -0.380
N 5.015 1.669 -1.588
C 3.610 1.585 -1.948
N 3.058 0.237 -2.084
C 0.643 0.856 0.932
F 0.739 2.078 0.250
C -0.759 0.701 1.492
H -3.079 1.484 -2.493
H -3.232 -0.183 -1.967
H -4.087 1.099 -1.107
H -1.874 2.118 -0.454
H -1.038 0.834 -1.273
H -3.606 1.598 1.096
H -2.945 0.766 2.487
H -4.574 -0.660 0.376
H -6.206 -0.368 1.971
H -3.997 -1.350 3.266
H -4.678 -2.426 2.034
H -2.782 -1.468 -0.334
H -0.894 -2.923 -0.424
H -0.673 -1.466 -1.367
H 1.345 -2.338 -0.086
H 0.596 -1.789 1.396
H 0.953 0.046 -1.013
H 3.069 -1.631 -1.210
H 5.408 -1.076 -1.253
H 4.920 -1.088 0.445
H 6.346 0.929 -0.160
H 4.756 1.375 0.444
H 5.582 1.314 -2.350
H 3.038 2.090 -1.170
H 3.449 2.110 -2.887
H 3.401 -0.210 -2.925
H 1.329 0.936 1.778
H -0.706 0.006 2.334
H -0.999 1.677 1.921

CC[C@@]12C[C@@H](P(C)C)SCC[C@@H]1CCC[C@H](CCO)S2, C16H31OPS2

Vibrational wavenumbers, cm⁻¹: 33, 40, 44, 57, 86, 98, 109, 125, 129, 156, 164, 177, 189, 196, 208, 218, 229, 231, 250, 255, 264, 284, 289, 300, 311, 334, 345, 355, 372, 410, 437, 440, 468, 500, 510, 535, 579, 628, 677, 684, 697, 727, 732, 741, 778, 800, 811, 826, 843, 863, 877, 894, 909, 914, 930, 938, 959, 968, 980, 997, 1002, 1034, 1052, 1059, 1070, 1082, 1100, 1105, 1110, 1122, 1129, 1143, 1168, 1176, 1185, 1196, 1210, 1230, 1238, 1248, 1260, 1284, 1307, 1313, 1314, 1316, 1321, 1327, 1330, 1348, 1363, 1369, 1372, 1378, 1386, 1388, 1396, 1401, 1407, 1420, 1424, 1462, 1466, 1470, 1477, 1481, 1482, 1487, 1488, 1491, 1496, 1500, 1501, 1507, 1512, 1522, 2973, 3012, 3018, 3019, 3025, 3028, 3031, 3032, 3032, 3034, 3042, 3046, 3048, 3049, 3055, 3063, 3070, 3071, 3083, 3088, 3094, 3101, 3105, 3113, 3117, 3120, 3120, 3124, 3126, 3129, 3836
Zero-point energy: 1185.0 kJ/mol
Entropy at 298.15 K (vibrations below 60 cm^-1 counted as 60): 667.6 J/(mol K)
Rotational constants (GHz): 0.439, 0.163, 0.143

51
C16H31OPS2
C -0.212 2.912 -0.223
C -1.088 1.719 -0.582
C -0.667 0.333 -0.042
C -0.892 0.383 1.487
C -0.331 -0.760 2.349
P 0.442 -0.029 3.875
C -1.035 0.612 4.758
C 0.778 -1.530 4.878
S -1.549 -2.043 2.749
C -2.447 -2.180 1.185
C -1.576 -2.112 -0.069
C -1.537 -0.736 -0.747
C -1.247 -0.929 -2.250
C 0.051 -1.671 -2.597
C 1.234 -0.767 -2.932
C 1.426 0.425 -1.995
C 2.834 1.009 -2.095
C 3.200 1.446 -3.505
O 2.273 2.381 -4.042
S 1.134 0.028 -0.246
H 0.794 2.806 -0.626
H -0.115 3.052 0.852
H -0.651 3.821 -0.634
H -2.101 1.891 -0.204
H -1.187 1.676 -1.666
H -1.966 0.482 1.669
H -0.434 1.313 1.833
H 0.501 -1.241 1.830
H -0.716 0.961 5.740
H -1.809 -0.145 4.876
H -1.446 1.465 4.220
H 1.496 -2.161 4.356
H 1.229 -1.217 5.820
H -0.119 -2.112 5.090
H -3.234 -1.426 1.145
H -2.937 -3.151 1.257
H -0.568 -2.463 0.159
H -1.987 -2.815 -0.798
H -2.560 -0.339 -0.692
H -1.276 0.025 -2.780
H -2.090 -1.504 -2.639
H 0.330 -2.329 -1.776
H -0.128 -2.317 -3.459
H 2.147 -1.369 -2.934
H 1.113 -0.371 -3.944
H 0.719 1.208 -2.265
H 2.920 1.863 -1.418
H 3.564 0.267 -1.758
H 3.188 0.600 -4.189
H 4.212 1.859 -3.509
H 2.319 3.181 -3.515

CC[C@@]12C[C@@H]3C[C@@H](S)OC[C@@]3(NN)[C@@H]1[C@@H](Cl)[C@H](NCN)O2, C13H25ClN4O2S

Vibrational wavenumbers, cm⁻¹: 45, 58, 76, 88, 93, 109, 139, 152, 156, 158, 170, 204, 213, 232, 237, 249, 268, 278, 296, 312, 321, 341, 358, 395, 408, 414, 425, 435, 462, 482, 508, 548, 565, 580, 621, 665, 680, 741, 771, 781, 795, 805, 832, 844, 875, 885, 890, 902, 915, 929, 959, 979, 987, 1000, 1015, 1019, 1025, 1039, 1065, 1069, 1082, 1098, 1102, 1122, 1137, 1145, 1156, 1162, 1176, 1180, 1198, 1205, 1211, 1225, 1231, 1246, 1260, 1273, 1284, 1292, 1303, 1316, 1321, 1327, 1331, 1342, 1351, 1363, 1373, 1382, 1392, 1397, 1398, 1415, 1429, 1454, 1484, 1489, 1496, 1506, 1508, 1516, 1533, 1546, 1557, 1645, 1691, 2710, 2962, 3001, 3007, 3023, 3042, 3043, 3044, 3066, 3068, 3073, 3075, 3090, 3112, 3115, 3121, 3129, 3135, 3167, 3421, 3428, 3498, 3513, 3525, 3588
Zero-point energy: 1043.5 kJ/mol
Entropy at 298.15 K (vibrations below 60 cm^-1 counted as 60): 616.7 J/(mol K)
Rotational constants (GHz): 0.359, 0.205, 0.169

46
C13H25ClN4O2S
C -2.395 2.115 2.703
C -2.389 1.149 1.527
C -1.013 0.962 0.893
C -0.049 0.176 1.810
C -0.189 -1.237 1.262
C 0.702 -2.367 1.743
C 0.408 -3.624 0.911
S -1.158 -4.359 1.519
O 0.393 -3.378 -0.478
C -0.512 -2.354 -0.906
C -0.104 -1.040 -0.260
N 1.278 -0.685 -0.606
N 1.522 -0.753 -2.020
C -1.087 0.137 -0.431
C -0.834 1.172 -1.519
Cl -2.400 1.774 -2.174
C -0.100 2.324 -0.802
N 1.339 2.239 -0.888
C 1.844 2.543 -2.211
N 3.207 2.030 -2.277
O -0.523 2.257 0.541
H -2.017 3.087 2.395
H -1.776 1.757 3.525
H -3.408 2.244 3.083
H -2.761 0.168 1.838
H -3.063 1.513 0.749
H -0.323 0.251 2.862
H 0.965 0.555 1.688
H -1.223 -1.549 1.449
H 1.761 -2.118 1.643
H 0.531 -2.582 2.799
H 1.187 -4.368 1.051
H -1.107 -5.425 0.714
H -0.434 -2.328 -1.990
H -1.535 -2.616 -0.625
H 1.896 -1.332 -0.134
H 1.789 -1.697 -2.282
H 2.310 -0.137 -2.205
H -2.086 -0.283 -0.550
H -0.282 0.784 -2.365
H -0.410 3.288 -1.209
H 1.614 1.292 -0.636
H 1.282 2.051 -3.017
H 1.765 3.624 -2.370
H 3.618 2.246 -3.176
H 3.768 2.494 -1.573